Enthalpies of isomers, computed (isolated molecules, 298.15 K):

C12H10N6O2S (±4 kJ/mol):

{"isomer": "C#Cc1nsc(/C=N/c2nc(C(=O)O)c(CC)nc2N)n1", "delta_h_relative_to_the_lowest_isomer_listed_kj_per_mol": 0}
{"isomer": "Cc1nc(/N=C/Oc2ncsn2)cc2cncc(NO)c12", "delta_h_relative_to_the_lowest_isomer_listed_kj_per_mol": 100}
{"isomer": "O=S(=O)(C/N=N/c1ccc2ccncc2c1)c1c[nH]nn1", "delta_h_relative_to_the_lowest_isomer_listed_kj_per_mol": 173}
{"isomer": "Cc1cc([N+](=O)[O-])cc2cnc(N(C)c3cnns3)nc12", "delta_h_relative_to_the_lowest_isomer_listed_kj_per_mol": 188}

C14H16O2 (±1.1 kJ/mol):

{"isomer": "O=C1OC[C@@H](c2ccccc2)[C@@H]1C1CCC1", "delta_h_relative_to_the_lowest_isomer_listed_kj_per_mol": 0}
{"isomer": "O=C1OC[C@@H](c2ccccc2)[C@H]1C1CCC1", "delta_h_relative_to_the_lowest_isomer_listed_kj_per_mol": 3}

C7H9NO2 (±0.8 kJ/mol):

{"isomer": "C#C[C@@H](O)/C=C\\NC(C)=O", "delta_h_relative_to_the_lowest_isomer_listed_kj_per_mol": 0}
{"isomer": "C#C[C@@H](O)/C=C/NC(C)=O", "delta_h_relative_to_the_lowest_isomer_listed_kj_per_mol": 7}

C10H12BN5O6S (±1.4 kJ/mol):

{"isomer": "NS(=O)(=O)/C(=N/O[C@@](O)(B(O)O)c1ccn[nH]1)c1ccccn1", "delta_h_relative_to_the_lowest_isomer_listed_kj_per_mol": 0}
{"isomer": "NS(=O)(=O)/C(=N\\O[C@@](O)(B(O)O)c1ccn[nH]1)c1ccccn1", "delta_h_relative_to_the_lowest_isomer_listed_kj_per_mol": 5}

C8H13OP (±0.8 kJ/mol):

{"isomer": "C=CCC(=O)/C=C/P(C)C", "delta_h_relative_to_the_lowest_isomer_listed_kj_per_mol": 0}
{"isomer": "C=CCC(=O)/C=C\\P(C)C", "delta_h_relative_to_the_lowest_isomer_listed_kj_per_mol": 2}

C14H14N2O2 (±3 kJ/mol):

{"isomer": "O=C(O)[C@@H](NCc1ccccc1)c1ccncc1", "delta_h_relative_to_the_lowest_isomer_listed_kj_per_mol": 0}
{"isomer": "O=C(O)c1ccccc1CCCc1ccnnc1", "delta_h_relative_to_the_lowest_isomer_listed_kj_per_mol": 55}
{"isomer": "CC(=O)c1ccc(C(C)=O)c2c(NN)cccc12", "delta_h_relative_to_the_lowest_isomer_listed_kj_per_mol": 95}

C8H12O4 (±0.9 kJ/mol):

{"isomer": "COC(=O)[C@@H]1C[C@H](O)CCC1=O", "delta_h_relative_to_the_lowest_isomer_listed_kj_per_mol": 0}
{"isomer": "COC(=O)[C@@H]1C[C@@H](O)CCC1=O", "delta_h_relative_to_the_lowest_isomer_listed_kj_per_mol": 3}

C5H2F3N5O2 (±1 kJ/mol):

{"isomer": "N#C/C(=N\\O)n1cc(OC(F)(F)F)nn1", "delta_h_relative_to_the_lowest_isomer_listed_kj_per_mol": 0}
{"isomer": "N#C/C(=N/O)n1cc(OC(F)(F)F)nn1", "delta_h_relative_to_the_lowest_isomer_listed_kj_per_mol": 3}